Bond strengths, calculated (isolated molecules, 298.15 K, ±0.02 eV):

C=CCNS(=O)(=O)CC=O:

bond: radicals formed | bond dissociation enthalpy (eV)
C-C: vinyl radical ([CH]=C) + [CH2]NS(=O)(=O)CC=O | 4.174
C-N: allyl radical ([CH2]C=C) + [NH]S(=O)(=O)CC=O | 3.281
N-S: C=CC[NH] + O=CC[S](=O)=O | 3.350
C-S: C=CCN[S](=O)=O + [CH2]C=O | 2.820
C-C: [CH2]S(=O)(=O)NCC=C + formyl radical ([CH]=O) | 3.624
C-H: [CH]=CCNS(=O)(=O)CC=O + hydrogen atom ([H]) | 4.845
C-H: C=[C]CNS(=O)(=O)CC=O + hydrogen atom ([H]) | 4.779
C-H: C=C[CH]NS(=O)(=O)CC=O + hydrogen atom ([H]) | 3.588
N-H: C=CC[N]S(=O)(=O)CC=O + hydrogen atom ([H]) | 4.523
C-H: C=CCNS(=O)(=O)[CH]C=O + hydrogen atom ([H]) | 4.159
C-H: C=CCNS(=O)(=O)C[C]=O + hydrogen atom ([H]) | 3.904

C=CCNS(=O)(=O)CCC:

C-C: vinyl radical ([CH]=C) + [CH2]NS(=O)(=O)CCC | 4.139
C-N: allyl radical ([CH2]C=C) + CCCS([NH])(=O)=O | 3.176
N-S: C=CC[NH] + CCC[S](=O)=O | 3.233
C-S: C=CCN[S](=O)=O + [CH2]CC | 3.237
C-C: [CH2]S(=O)(=O)NCC=C + ethyl radical ([CH2]C) | 3.977
C-C: [CH2]CS(=O)(=O)NCC=C + methyl radical ([CH3]) | 3.886
C-H: [CH]=CCNS(=O)(=O)CCC + hydrogen atom ([H]) | 4.848
C-H: C=[C]CNS(=O)(=O)CCC + hydrogen atom ([H]) | 4.749
C-H: C=C[CH]NS(=O)(=O)CCC + hydrogen atom ([H]) | 3.490
N-H: C=CC[N]S(=O)(=O)CCC + hydrogen atom ([H]) | 4.339
C-H: C=CCNS(=O)(=O)[CH]CC + hydrogen atom ([H]) | 4.335
C-H: C=CCNS(=O)(=O)C[CH]C + hydrogen atom ([H]) | 4.233
C-H: [CH2]CCS(=O)(=O)NCC=C + hydrogen atom ([H]) | 4.415

C=CCNS(=O)(=O)CCN:

C-C: vinyl radical ([CH]=C) + [CH2]NS(=O)(=O)CCN | 4.070
C-N: allyl radical ([CH2]C=C) + [NH]S(=O)(=O)CCN | 3.192
N-S: C=CC[NH] + NCC[S](=O)=O | 3.235
C-S: C=CCN[S](=O)=O + [CH2]CN | 3.260
C-C: [CH2]S(=O)(=O)NCC=C + [CH2]N | 3.702
C-N: [CH2]CS(=O)(=O)NCC=C + amino radical ([NH2]) | 3.724
C-H: [CH]=CCNS(=O)(=O)CCN + hydrogen atom ([H]) | 4.809
C-H: C=[C]CNS(=O)(=O)CCN + hydrogen atom ([H]) | 4.754
C-H: C=C[CH]NS(=O)(=O)CCN + hydrogen atom ([H]) | 3.531
N-H: C=CC[N]S(=O)(=O)CCN + hydrogen atom ([H]) | 4.387
C-H: C=CCNS(=O)(=O)[CH]CN + hydrogen atom ([H]) | 4.383
C-H: C=CCNS(=O)(=O)C[CH]N + hydrogen atom ([H]) | 3.909
N-H: C=CCNS(=O)(=O)CC[NH] + hydrogen atom ([H]) | 4.365

C=CCNS(=O)(=O)CCO:

C-C: vinyl radical ([CH]=C) + [CH2]NS(=O)(=O)CCO | 4.140
C-N: allyl radical ([CH2]C=C) + [NH]S(=O)(=O)CCO | 3.180
N-S: C=CC[NH] + O=[S](=O)CCO | 3.241
C-S: C=CCN[S](=O)=O + [CH2]CO | 3.278
C-C: [CH2]S(=O)(=O)NCC=C + [CH2]O | 3.908
C-O: [CH2]CS(=O)(=O)NCC=C + hydroxyl radical ([OH]) | 4.116
C-H: [CH]=CCNS(=O)(=O)CCO + hydrogen atom ([H]) | 4.829
C-H: C=[C]CNS(=O)(=O)CCO + hydrogen atom ([H]) | 4.742
C-H: C=C[CH]NS(=O)(=O)CCO + hydrogen atom ([H]) | 3.488
N-H: C=CC[N]S(=O)(=O)CCO + hydrogen atom ([H]) | 4.329
C-H: C=CCNS(=O)(=O)[CH]CO + hydrogen atom ([H]) | 4.375
C-H: C=CCNS(=O)(=O)C[CH]O + hydrogen atom ([H]) | 4.029
O-H: C=CCNS(=O)(=O)CC[O] + hydrogen atom ([H]) | 4.639

C=CCNS(=O)(=O)CCc1ccccc1:

C-C: vinyl radical ([CH]=C) + [CH2]NS(=O)(=O)CCc1ccccc1 | 4.158
C-N: allyl radical ([CH2]C=C) + [NH]S(=O)(=O)CCc1ccccc1 | 3.294
N-S: C=CC[NH] + O=[S](=O)CCc1ccccc1 | 3.330
C-S: C=CCN[S](=O)=O + [CH2]Cc1ccccc1 | 3.365
C-C: [CH2]S(=O)(=O)NCC=C + benzyl radical ([CH2]c1ccccc1) | 3.589
C-C: [CH2]CS(=O)(=O)NCC=C + phenyl radical ([c]1ccccc1) | 4.563
C-H: [CH]=CCNS(=O)(=O)CCc1ccccc1 + hydrogen atom ([H]) | 4.859
C-H: C=[C]CNS(=O)(=O)CCc1ccccc1 + hydrogen atom ([H]) | 4.773
C-H: C=C[CH]NS(=O)(=O)CCc1ccccc1 + hydrogen atom ([H]) | 3.484
N-H: C=CC[N]S(=O)(=O)CCc1ccccc1 + hydrogen atom ([H]) | 4.454
C-H: C=CCNS(=O)(=O)[CH]Cc1ccccc1 + hydrogen atom ([H]) | 4.340
C-H: C=CCNS(=O)(=O)C[CH]c1ccccc1 + hydrogen atom ([H]) | 3.964
C-H: C=CCNS(=O)(=O)CCc1[c]cccc1 + hydrogen atom ([H]) | 4.922
C-H: C=CCNS(=O)(=O)CCc1c[c]ccc1 + hydrogen atom ([H]) | 4.897
C-H: C=CCNS(=O)(=O)CCc1cc[c]cc1 + hydrogen atom ([H]) | 4.910

C=CCNS(=O)(=O)CCl:

C-C: vinyl radical ([CH]=C) + [CH2]NS(=O)(=O)CCl | 4.169
C-N: allyl radical ([CH2]C=C) + [NH]S(=O)(=O)CCl | 3.314
N-S: C=CC[NH] + O=[S](=O)CCl | 3.365
C-S: C=CCN[S](=O)=O + [CH2]Cl | 2.979
C-Cl: [CH2]S(=O)(=O)NCC=C + chlorine atom ([Cl]) | 3.581
C-H: [CH]=CCNS(=O)(=O)CCl + hydrogen atom ([H]) | 4.843
C-H: C=[C]CNS(=O)(=O)CCl + hydrogen atom ([H]) | 4.742
C-H: C=C[CH]NS(=O)(=O)CCl + hydrogen atom ([H]) | 3.520
N-H: C=CC[N]S(=O)(=O)CCl + hydrogen atom ([H]) | 4.458
C-H: C=CCNS(=O)(=O)[CH]Cl + hydrogen atom ([H]) | 4.247

C=CCNS(=O)(=O)CNC(C)=O:

C-C: vinyl radical ([CH]=C) + [CH2]NS(=O)(=O)CNC(C)=O | 4.195
C-N: allyl radical ([CH2]C=C) + CC(=O)NCS([NH])(=O)=O | 3.311
N-S: C=CC[NH] + CC(=O)NC[S](=O)=O | 3.306
C-S: C=CCN[S](=O)=O + [CH2]NC(C)=O | 3.019
C-N: [CH2]S(=O)(=O)NCC=C + CC([NH])=O | 4.322
C-N: C=CCNS(=O)(=O)C[NH] + acetyl radical (C[C]=O) | 4.306
C-C: C=CCNS(=O)(=O)CN[C]=O + methyl radical ([CH3]) | 3.920
C-H: [CH]=CCNS(=O)(=O)CNC(C)=O + hydrogen atom ([H]) | 4.852
C-H: C=[C]CNS(=O)(=O)CNC(C)=O + hydrogen atom ([H]) | 4.764
C-H: C=C[CH]NS(=O)(=O)CNC(C)=O + hydrogen atom ([H]) | 3.513
N-H: C=CC[N]S(=O)(=O)CNC(C)=O + hydrogen atom ([H]) | 4.511
C-H: C=CCNS(=O)(=O)[CH]NC(C)=O + hydrogen atom ([H]) | 4.107
N-H: C=CCNS(=O)(=O)C[N]C(C)=O + hydrogen atom ([H]) | 4.811
C-H: [CH2]C(=O)NCS(=O)(=O)NCC=C + hydrogen atom ([H]) | 4.269

C=CCNS(=O)(=O)CS:

C-C: vinyl radical ([CH]=C) + [CH2]NS(=O)(=O)CS | 4.130
C-N: allyl radical ([CH2]C=C) + [NH]S(=O)(=O)CS | 3.268
N-S: C=CC[NH] + O=[S](=O)CS | 3.302
C-S: C=CCN[S](=O)=O + [CH2]S | 2.921
C-S: [CH2]S(=O)(=O)NCC=C + sulfanyl radical ([SH]) | 3.311
C-H: [CH]=CCNS(=O)(=O)CS + hydrogen atom ([H]) | 4.847
C-H: C=[C]CNS(=O)(=O)CS + hydrogen atom ([H]) | 4.745
C-H: C=C[CH]NS(=O)(=O)CS + hydrogen atom ([H]) | 3.478
N-H: C=CC[N]S(=O)(=O)CS + hydrogen atom ([H]) | 4.419
C-H: C=CCNS(=O)(=O)[CH]S + hydrogen atom ([H]) | 4.033
S-H: C=CCNS(=O)(=O)C[S] + hydrogen atom ([H]) | 3.839